Geometry, computed (gas phase, Å, at the energy minimum):

17
C6H7FO3
C -1.613 -1.268 -2.888
H 1.856 0.357 -0.062
O 2.716 2.507 1.857
O -2.449 -1.195 -0.629
H -0.978 -0.399 0.912
C 1.654 2.040 2.178
H -1.343 -0.366 -3.432
H -2.609 -1.594 -3.164
H 0.815 2.656 2.544
C 1.055 0.210 0.649
C -0.136 -0.229 0.261
C 1.351 0.556 2.072
H -0.885 -2.037 -3.139
H 2.207 -0.005 2.448
O -0.339 -0.510 -1.071
C -1.566 -1.006 -1.416
F 0.265 0.284 2.882
SMILES: CC(=O)O/C=C/[C@H](F)C=O

17
C6H7FO3
H 1.635 -1.207 1.898
C 1.207 0.026 0.284
O 1.821 1.440 -1.883
H -0.155 2.511 -3.132
O -1.470 -2.586 0.261
H 2.222 0.181 -0.043
C -0.553 -0.951 1.751
H -1.206 1.198 -2.536
C -1.014 -2.340 1.346
H -1.009 2.656 -1.574
C -0.500 1.977 -2.255
F -0.637 -0.877 3.136
C 0.671 1.359 -1.561
O 0.244 0.657 -0.464
H -1.227 -0.213 1.319
C 0.857 -0.717 1.330
H -0.885 -3.113 2.124
SMILES: CC(=O)O/C=C\[C@H](F)C=O

21
C6H11ClN2O
C -0.830 -0.323 0.482
H 3.583 1.870 1.039
H -3.946 -0.453 0.838
C -2.356 -0.518 -1.397
C -3.082 -1.116 0.884
C 3.705 1.094 0.293
C 1.316 0.375 0.431
H -0.703 -0.450 1.556
O 1.477 0.259 1.634
Cl 4.999 1.634 -0.820
H -1.474 -0.173 -1.924
N 0.138 0.106 -0.270
H -3.396 -2.117 0.587
H -2.668 -1.487 -1.788
H -2.716 -1.150 1.906
H -3.171 0.193 -1.532
H 2.094 1.753 -0.981
H 4.061 0.194 0.780
C 2.428 0.847 -0.474
H 2.577 0.100 -1.255
N -2.035 -0.638 0.010
SMILES: CN(C)/C=N/C(=O)CCCl

21
C6H11ClN2O
C 1.009 -1.019 0.945
N -0.192 -1.598 0.835
C 0.022 2.875 -1.556
H 0.947 2.606 0.377
O 0.541 0.116 -1.642
H 0.495 -3.280 1.855
H 0.202 3.939 -1.670
H -1.322 -1.063 -0.864
H -1.300 0.123 0.435
C 1.031 2.228 -0.640
H -0.676 -3.619 0.576
C -1.328 -0.943 0.218
C -0.412 -2.925 1.374
C 0.919 0.715 -0.646
N 1.416 0.120 0.487
Cl -1.635 2.720 -0.885
H 0.006 2.385 -2.524
H -1.221 -2.908 2.104
H 2.035 2.473 -0.996
H 1.697 -1.577 1.574
H -2.235 -1.367 0.643
SMILES: CN(C)/C=N\C(=O)CCCl

17
C5H11N
H 1.355 1.399 1.650
N -0.787 0.935 -0.467
C -0.181 2.130 0.166
H 1.097 -0.894 -1.162
C 0.033 0.055 0.406
C 0.982 1.244 0.643
H -1.273 -1.669 -1.302
H -1.113 -2.470 0.263
H 1.271 -1.680 0.406
H 0.044 2.941 -0.524
C 0.556 -1.193 -0.262
H -0.759 2.522 1.007
H -0.188 -3.044 -1.122
H -1.788 0.850 -0.347
H -0.491 -0.209 1.335
C -0.568 -2.152 -0.626
H 1.809 1.237 -0.064
SMILES: CC[C@H]1CCN1

15
C6H7ClO
Cl -0.737 -3.137 -1.276
H -0.530 3.289 0.581
C 0.026 -0.099 0.221
H 1.087 -1.608 1.460
H -1.235 2.240 -0.675
C -0.172 1.210 0.871
H -0.660 -1.908 1.273
H 0.497 2.540 -0.664
H 1.414 -2.293 -0.913
C 0.224 -1.479 0.810
H 0.072 -0.018 -2.021
C 0.421 -1.927 -0.669
O -0.164 1.292 2.083
C -0.375 2.402 -0.025
C 0.133 -0.504 -1.058
SMILES: CC(=O)C1=C[C@H](Cl)C1